**Bond strengths of O=C(O)CC(=O)C=COc1ccccc1, calculated (isolated molecules, 298.15 K, ±3 kJ/mol)**

{"bond": "C-H", "radicals_formed": "O=C(O)CC(=O)[C]=COc1ccccc1 + [H] (hydrogen atom)", "bond_dissociation_enthalpy_kj_per_mol": 479}
{"bond": "C-H", "radicals_formed": "O=C(O)CC(=O)C=COc1cc[c]cc1 + [H] (hydrogen atom)", "bond_dissociation_enthalpy_kj_per_mol": 476}
{"bond": "C-H", "radicals_formed": "O=C(O)CC(=O)C=COc1[c]cccc1 + [H] (hydrogen atom)", "bond_dissociation_enthalpy_kj_per_mol": 475}
{"bond": "C-H", "radicals_formed": "O=C(O)CC(=O)C=COc1c[c]ccc1 + [H] (hydrogen atom)", "bond_dissociation_enthalpy_kj_per_mol": 474}
{"bond": "O-H", "radicals_formed": "[O]C(=O)CC(=O)C=COc1ccccc1 + [H] (hydrogen atom)", "bond_dissociation_enthalpy_kj_per_mol": 464}
{"bond": "C-O", "radicals_formed": "O=[C]CC(=O)C=COc1ccccc1 + [OH] (hydroxyl radical)", "bond_dissociation_enthalpy_kj_per_mol": 461}
{"bond": "C-H", "radicals_formed": "O=C(O)CC(=O)C=[C]Oc1ccccc1 + [H] (hydrogen atom)", "bond_dissociation_enthalpy_kj_per_mol": 457}
{"bond": "C-C", "radicals_formed": "O=[C]CC(=O)O + [CH]=COc1ccccc1", "bond_dissociation_enthalpy_kj_per_mol": 431}
{"bond": "C-H", "radicals_formed": "O=C(O)[CH]C(=O)C=COc1ccccc1 + [H] (hydrogen atom)", "bond_dissociation_enthalpy_kj_per_mol": 381}
{"bond": "C-C", "radicals_formed": "O=[C]O + [CH2]C(=O)C=COc1ccccc1", "bond_dissociation_enthalpy_kj_per_mol": 361}
{"bond": "C-O", "radicals_formed": "[CH]=CC(=O)CC(=O)O + [O]c1ccccc1 (phenoxy radical)", "bond_dissociation_enthalpy_kj_per_mol": 347}
{"bond": "C-O", "radicals_formed": "[O]C=CC(=O)CC(=O)O + [c]1ccccc1 (phenyl radical)", "bond_dissociation_enthalpy_kj_per_mol": 338}
{"bond": "C-C", "radicals_formed": "[CH2]C(=O)O + O=[C]C=COc1ccccc1", "bond_dissociation_enthalpy_kj_per_mol": 328}